**Computed conformers of C=CO[C@@H](/C=C\CCO)[N+](=O)[O-] (gas phase, atoms numbered as in the SMILES, hydrogens last, machine-learned potential, ±0.4 kJ/mol)**

{"conformer": "1", "shape": "C1-C2-O3-C4 3°; C2-O3-C4-C5 169°; O3-C4-C5-C6 -121°; C5-C6-C7-C8 -87°; C6-C7-C8-O9 77°; hydrogen bond O9-H···O12 2.00 Å", "delta_e_kj_per_mol": 0.0}
{"conformer": "2", "shape": "C1-C2-O3-C4 151°; C2-O3-C4-C5 166°; O3-C4-C5-C6 -121°; C5-C6-C7-C8 85°; C6-C7-C8-O9 -65°", "delta_e_kj_per_mol": 9.9}
{"conformer": "3", "shape": "C1-C2-O3-C4 162°; C2-O3-C4-C5 166°; O3-C4-C5-C6 -145°; C5-C6-C7-C8 91°; C6-C7-C8-O9 -69°", "delta_e_kj_per_mol": 12.0}
{"conformer": "4", "shape": "C1-C2-O3-C4 5°; C2-O3-C4-C5 169°; O3-C4-C5-C6 45°; C5-C6-C7-C8 115°; C6-C7-C8-O9 62°", "delta_e_kj_per_mol": 12.3}
{"conformer": "5", "shape": "C1-C2-O3-C4 5°; C2-O3-C4-C5 168°; O3-C4-C5-C6 47°; C5-C6-C7-C8 110°; C6-C7-C8-O9 179°", "delta_e_kj_per_mol": 13.5}